**Computed enthalpies of homolysis of N#Cc1cc(Cl)nc(CN)n1 (gas phase, 298.15 K, ±0.5 kcal/mol)**

bond	radicals formed	enthalpy of homolysis (kcal/mol)
C-C	[C]#N + NCc1n[c]cc(Cl)n1	123.2
C-Cl	N#Cc1c[c]nc(CN)n1 + [Cl]	91.8
C-C	N#Cc1cc(Cl)n[c]n1 + [CH2]N	97.2
C-N	[CH2]c1nc(Cl)cc(C#N)n1 + [NH2]	76.2
C-H	N#Cc1[c]c(Cl)nc(CN)n1 + [H]	117.4
C-H	N#Cc1cc(Cl)nc([CH]N)n1 + [H]	73.6
N-H	N#Cc1cc(Cl)nc(C[NH])n1 + [H]	100.9